# Computed electron affinities of radicals (isolated molecules, 298.15 K, ±0.5 kcal/mol)

radical	anion	electron affinity (kcal/mol)
C[N]C1CCC1N(C)C	C[N-]C1CCC1N(C)C	20.8
N#CCNC(=O)[C](N)O	N#CCNC(=O)[C-](N)O	31.2
N#C[CH]NC(=O)C(N)O	N#C[CH-]NC(=O)C(N)O	40.3
N#CCNC(=O)C([NH])O	N#CCNC(=O)C([NH-])O	50.4
NC(=O)c1cc([O])c(Br)o1	NC(=O)c1cc([O-])c(Br)o1	58.0
CS(=O)(=O)[C]1COC(=O)C1	CS(=O)(=O)[C-]1COC(=O)C1	60.4
CS(=O)(=O)C1[CH]C(=O)OC1	CS(=O)(=O)C1[CH-]C(=O)OC1	63.1
[CH2]S(=O)(=O)CS(=O)(=O)NCN	[CH2-]S(=O)(=O)CS(=O)(=O)NCN	65.3
CC(C)(C)[CH]C(=O)C(=O)O	CC(C)(C)[CH-]C(=O)C(=O)O	66.0
[CH2]S(=O)(=O)C1COC(=O)C1	[CH2-]S(=O)(=O)C1COC(=O)C1	66.5
N#CCNC(=O)C(N)[O]	N#CCNC(=O)C(N)[O-]	71.5
[NH]C(=O)c1cc(O)c(Br)o1	[NH-]C(=O)c1cc(O)c(Br)o1	74.9
Cc1ccc(C(=O)OC2CCCC3(B([O])O)CCSCCC3C2)s1	Cc1ccc(C(=O)OC2CCCC3(B([O-])O)CCSCCC3C2)s1	79.0
CS(=O)(=O)[CH]S(=O)(=O)NCN	CS(=O)(=O)[CH-]S(=O)(=O)NCN	79.3
CS(=O)(=O)CS(=O)(=O)[N]CN	CS(=O)(=O)CS(=O)(=O)[N-]CN	87.1
N#CC[N]C(=O)C(N)O	N#CC[N-]C(=O)C(N)O	88.8